# Proton affinities of ON=C(O)CF, calculated (isolated molecules, 298.15 K, from a machine-learned potential, ±0.4 kcal/mol)

ion formed,atom,proton affinity (kcal/mol)
O[NH+]=C(O)CF,N,201.5
OC(CF)=N[OH2+],O,174.7
ON=C([OH2+])CF,O,166.9